## Calculated reaction energies (isolated molecules, 298.15 K, ±0.5 kcal/mol)

| reaction | heat of reaction (kcal/mol) |
| --- | --- |
| C#CN1CC1 + chlorine, ClCl → C#CN1CC1Cl + hydrogen chloride, Cl | -28.1 |
| C#CN1CC1 + hydrogen, [H][H] → C=CN1CC1 | -44.6 |
| C=C=CS(C)(=O)=O + water, O → CS(=O)(=O)C=CCO | -21.0 |
| C=C=CS(C)(=O)=O + hydrogen bromide, Br → CS(=O)(=O)C=CCBr | -27.9 |
| COC(C)(C)CC1CC1 + hydrogen, [H][H] → CCCCC(C)(C)OC | -35.6 |
| COC(C)(C)CC1CC1 + hydrogen, [H][H] → COC(C)(C)CC(C)C | -36.1 |
| COC(CBr)OC + ammonia, N → COC(CN)OC + hydrogen bromide, Br | 3.9 |
| COC(CBr)OC + chlorine, ClCl → COC(Cl)(CBr)OC + hydrogen chloride, Cl | -34.1 |
| ClC1=NOCC1 + hydrogen, [H][H] → ClC1CCON1 | -16.3 |
| ClC1=NOCC1 + chlorine, ClCl → ClC1=NOCC1Cl + hydrogen chloride, Cl | -26.6 |
| N#CC(N)CC1CCC1 + hydrogen, [H][H] → CCC(C)CC(N)C#N | -34.4 |
| N#CC(N)CC1CCC1 + chlorine, ClCl → N#CC(N)CC1(Cl)CCC1 + hydrogen chloride, Cl | -31.9 |
| COCSCC=O + methane, C → formaldehyde, C=O + CCSCOC | 10.4 |
| COCSCC=O + hydrogen peroxide, OO → COCS(=O)CC=O + water, O | -46.9 |
| COCSCOC + chlorine, ClCl → COCSC(Cl)OC + hydrogen chloride, Cl | -29.4 |
| COCSCOC + hydrogen peroxide, OO → COCS(=O)COC + water, O | -45.6 |